## Reaction enthalpies from bond strengths, calculated (gas phase, 298.15 K, bond dissociation enthalpies in kcal/mol, ±0.7 kcal/mol)

CP(C)c1ccc(CCO)cc1 + ClCl → Cl + CP(C)c1ccc(CCO)c(Cl)c1: ΔH -30.0 kcal/mol
  broken: H-C in CP(C)c1ccc(CCO)cc1 112.0, Cl-Cl in ClCl 57.8
  formed: H-Cl in Cl 103.0, C-Cl in CP(C)c1ccc(CCO)c(Cl)c1 96.8

CP(C)c1ccc(Cc2ccc3nn[nH]c3c2)c2ccccc12 + ClCl → CP(C)c1ccc(C(Cl)c2ccc3nn[nH]c3c2)c2ccccc12 + Cl: ΔH -26.6 kcal/mol
  broken: C-H in CP(C)c1ccc(Cc2ccc3nn[nH]c3c2)c2ccccc12 85.3, Cl-Cl in ClCl 57.8
  formed: C-Cl in CP(C)c1ccc(C(Cl)c2ccc3nn[nH]c3c2)c2ccccc12 66.7, H-Cl in Cl 103.0